## Computed bonds broken and formed (gas phase, 298.15 K, bond dissociation enthalpies in kcal/mol, from a machine-learned potential, ±0.5 kcal/mol)

C#Cc1ncc(C)cn1 + chlorine, ClCl -> chloroacetylene, C#CCl + Cc1cnc(Cl)nc1
Broken: C-C in C#Cc1ncc(C)cn1 133.3, Cl-Cl in chlorine, ClCl 57.8
Formed: C-Cl in chloroacetylene, C#CCl 109.6, C-Cl in Cc1cnc(Cl)nc1 93.7
ΔH = 191.1 - 203.3 = -12.2 kcal/mol